# Conformers of CC(C)(C)c1ccc(O)nn1, calculated (gas phase, atoms numbered as in the SMILES, hydrogens last, ±0.1 kcal/mol)

conformer: shape | energy above the lowest (kcal/mol)
- 1: C1-C2-C5-C6 0°; C7-C8-O9-H23 -180° | 0.00
- 2: C1-C2-C5-C6 -120°; C7-C8-O9-H23 0° | 5.96